Reaction thermochemistry, calculated (gas phase, 298.15 K, from a machine-learned potential, ±0.03 eV):

{"reaction": "C=Cc1oc(OC(C)=O)cc1N + hydrogen chloride (Cl) = CC(=O)Oc1cc(N)c(CCCl)o1", "type": "addition of hydrogen chloride to the C=C bond", "heat_of_reaction_ev": -0.498}
{"reaction": "C=Cc1oc(OC(C)=O)cc1N + water (O) = CC(=O)Oc1cc(N)c(C(C)O)o1", "type": "addition of water to the C=C bond", "heat_of_reaction_ev": -0.332}
{"reaction": "C=Cc1oc(OC(C)=O)cc1N + chlorine (ClCl) = C=Cc1oc(OC(C)=O)c(Cl)c1N + hydrogen chloride (Cl)", "type": "chlorination of the aromatic ring", "heat_of_reaction_ev": -1.128}
{"reaction": "C=Cc1oc(OC(C)=O)cc1N + water (O) = CC(=O)Oc1cc(N)c(CCO)o1", "type": "addition of water to the C=C bond", "heat_of_reaction_ev": -0.279}
{"reaction": "C=Cc1oc(OC)cc1SC + chlorine (ClCl) = C=Cc1oc(OC)cc1SCCl + hydrogen chloride (Cl)", "type": "chlorination of a saturated carbon", "heat_of_reaction_ev": -1.189}
{"reaction": "C=Cc1oc(OC)cc1SC + chlorine (ClCl) = C=Cc1oc(OCCl)cc1SC + hydrogen chloride (Cl)", "type": "chlorination of a saturated carbon", "heat_of_reaction_ev": -1.250}
{"reaction": "C=Cc1oc(OC)cc1SC + hydrogen bromide (Br) = COc1cc(SC)c(CCBr)o1", "type": "addition of hydrogen bromide to the C=C bond", "heat_of_reaction_ev": -0.618}
{"reaction": "C=Cc1oc(OC)cc1SC + hydrogen chloride (Cl) = COc1cc(SC)c(C(C)Cl)o1", "type": "addition of hydrogen chloride to the C=C bond", "heat_of_reaction_ev": -0.554}
{"reaction": "CC(=O)Nc1cc(Br)oc1Br + methane (C) = ethane (CC) + O=CNc1cc(Br)oc1Br", "type": "exchange of groups with methane", "heat_of_reaction_ev": 0.396}
{"reaction": "CC(=O)Nc1cc(Br)oc1Br + chlorine (ClCl) = O=C(CCl)Nc1cc(Br)oc1Br + hydrogen chloride (Cl)", "type": "chlorination of a saturated carbon", "heat_of_reaction_ev": -1.147}
{"reaction": "CC(=O)Nc1cc(Br)oc1Br + nitric acid (O[N+](=O)[O-]) = CC(=O)Nc1c(Br)oc(Br)c1[N+](=O)[O-] + water (O)", "type": "nitration of the aromatic ring with nitric acid", "heat_of_reaction_ev": -0.947}
{"reaction": "CC(=O)Nc1cc(Br)oc1Br + hydrogen chloride (Cl) = CC(=O)Nc1cc(Br)oc1Cl + hydrogen bromide (Br)", "type": "exchange of bromine for chlorine", "heat_of_reaction_ev": 0.051}
{"reaction": "CC(=O)Nc1cc(Br)oc1C#N + methane (C) = hydrogen cyanide (C#N) + CC(=O)Nc1cc(Br)oc1C", "type": "exchange of groups with methane", "heat_of_reaction_ev": 0.263}
{"reaction": "CC(=O)Nc1cc(Br)oc1C#N + hydrogen chloride (Cl) = CC(=O)Nc1cc(Cl)oc1C#N + hydrogen bromide (Br)", "type": "exchange of bromine for chlorine", "heat_of_reaction_ev": 0.029}
{"reaction": "CC(=O)Nc1cc(Br)oc1C#N + chlorine (ClCl) = N#Cc1oc(Br)cc1NC(=O)CCl + hydrogen chloride (Cl)", "type": "chlorination of a saturated carbon", "heat_of_reaction_ev": -1.115}
{"reaction": "CC(=O)Nc1cc(Br)oc1C#N + water (O) = CC(=O)Nc1cc(Br)oc1C(N)=O", "type": "addition of water to the C≡N bond", "heat_of_reaction_ev": -1.203}